Computed tautomeric equilibria (isolated molecules, 298.15 K, ±0.4 kcal/mol)

tautomer A: tautomer B | ΔH (A to B) (kcal/mol) | ΔG (A to B) (kcal/mol)
Cc1ncccc1C#N: C=C1NC=CC=C1C#N | 21.2 | 21.8